Enthalpies of isomers of C6H9NO3, computed (gas phase, 298.15 K, from a machine-learned potential, ±0.5 kcal/mol):

| isomer | ΔH relative to the lowest isomer listed (kcal/mol) |
| --- | --- |
| NC[C@@H]1C[C@@H](C=O)C(=O)O1 | 34.7 |
| COC(=O)[C@@H]1CNC(=O)C1 | 19.5 |
| CC(=O)[C@@H]1C[C@H](N)C(=O)O1 | 29.9 |
| CON1C[C@@H](C=O)CC1=O | 78.7 |
| CC(=O)ON1CCCC1=O | 52.6 |
| CC(=O)[C@@H]1C[C@H](N)OC1=O | 20.8 |
| O=CN1C[C@@H](CO)CC1=O | 24.2 |
| C[C@@H]1C[C@@H](C(N)=O)OC1=O | 9.7 |
| CO[C@@H]1CC(=O)N(C=O)C1 | 33.0 |
| CC(=O)O[C@@H]1CNC(=O)C1 | 14.6 |
| O=C[C@@H]1CC(=O)N(CO)C1 | 33.5 |
| C[C@@H]1CC(=O)N(C(=O)O)C1 | 0.0 |